**Effects of one substituent (computed, gas phase, 298.15 K, machine-learned potential, ±2 kJ/mol)**

Bond dissociation enthalpy

substituent: molecule, product, bond dissociation enthalpy (kJ/mol)
- aminomethyl: CC(=O)CC(N)C(=O)NCCN, CC(=O)C[CH]C(=O)NCCN + [NH2], 347
- carboxy: CC(=O)CC(N)C(=O)NCC(=O)O, CC(=O)C[CH]C(=O)NCC(=O)O + [NH2], 352
- chloromethyl: CC(=O)CC(N)C(=O)NCCCl, CC(=O)C[CH]C(=O)NCCCl + [NH2], 352
- fluoromethyl: CC(=O)CC(N)C(=O)NCCF, CC(=O)C[CH]C(=O)NCCF + [NH2], 353
- H: CNC(=O)C(N)CC(C)=O, CNC(=O)[CH]CC(C)=O + [NH2], 354
- methoxymethyl: COCCNC(=O)C(N)CC(C)=O, COCCNC(=O)[CH]CC(C)=O + [NH2], 355
- ethyl: CCCNC(=O)C(N)CC(C)=O, CCCNC(=O)[CH]CC(C)=O + [NH2], 356
- carbamoyl: CC(=O)CC(N)C(=O)NCC(N)=O, CC(=O)C[CH]C(=O)NCC(N)=O + [NH2], 357

substituent: molecule, product, bond dissociation enthalpy (kJ/mol)
- formyl: NC(F)C(=O)NCC=O, NC(F)C(=O)N[CH]C=O + [H], 338
- isopropenyl: C=C(C)CNC(=O)C(N)F, C=C(C)[CH]NC(=O)C(N)F + [H], 342
- ethynyl: C#CCNC(=O)C(N)F, C#C[CH]NC(=O)C(N)F + [H], 345
- carboxy: NC(F)C(=O)NCC(=O)O, NC(F)C(=O)N[CH]C(=O)O + [H], 356
- carbamoyl: NC(=O)CNC(=O)C(N)F, NC(=O)[CH]NC(=O)C(N)F + [H], 361
- nitro: NC(F)C(=O)NC[N+](=O)[O-], NC(F)C(=O)N[CH][N+](=O)[O-] + [H], 374
- methylthio: CSCNC(=O)C(N)F, CS[CH]NC(=O)C(N)F + [H], 383
- mercapto: NC(F)C(=O)NCS, NC(F)C(=O)N[CH]S + [H], 386
- cyclopropyl: NC(F)C(=O)NCC1CC1, NC(F)C(=O)N[CH]C1CC1 + [H], 387
- benzyl: NC(F)C(=O)NCCc1ccccc1, NC(F)C(=O)N[CH]Cc1ccccc1 + [H], 392
- hydroxymethyl: NC(F)C(=O)NCCO, NC(F)C(=O)N[CH]CO + [H], 395
- chloro: NC(F)C(=O)NCCl, NC(F)C(=O)N[CH]Cl + [H], 396

Proton affinity

substituent: molecule, product, proton affinity (kJ/mol)
- nitro: O=[N+]([O-])CS(=O)(=O)O, O=[N+]([O-])CS(=O)(O)=[OH+], 712
- trifluoromethyl: O=S(=O)(O)CC(F)(F)F, O=S(O)(=[OH+])CC(F)(F)F, 723
- methylsulfonyl: CS(=O)(=O)CS(=O)(=O)O, CS(=O)(=O)CS(=O)(O)=[OH+], 748
- fluoromethyl: O=S(=O)(O)CCF, O=S(O)(=[OH+])CCF, 760
- formyl: O=CCS(=O)(=O)O, O=CCS(=O)(O)=[OH+], 762
- methyl: CCS(=O)(=O)O, CCS(=O)(O)=[OH+], 771
- acetoxy: CC(=O)OCS(=O)(=O)O, CC(=O)OCS(=O)(O)=[OH+], 772
- phenoxy: O=S(=O)(O)COc1ccccc1, O=S(O)(=[OH+])COc1ccccc1, 777
- isopropenyl: C=C(C)CS(=O)(=O)O, C=C(C)CS(=O)(O)=[OH+], 778
- 2-furyl: O=S(=O)(O)Cc1ccco1, O=S(O)(=[OH+])Cc1ccco1, 785
- oxiranyl: O=S(=O)(O)CC1CO1, O=S(O)(=[OH+])CC1CO1, 787
- trimethylsilyl: C[Si](C)(C)CS(=O)(=O)O, C[Si](C)(C)CS(=O)(O)=[OH+], 804